Bonds broken and formed (computed, isolated molecules, 298.15 K, bond dissociation enthalpies in kJ/mol, ±2 kJ/mol):

Cc1ccc(S)c(C(F)(F)F)c1 + hydrogen bromide, Br → Cc1ccc(Br)c(C(F)(F)F)c1 + hydrogen sulfide, S; broken C-S in Cc1ccc(S)c(C(F)(F)F)c1 364, Br-H in hydrogen bromide, Br 365; formed C-Br in Cc1ccc(Br)c(C(F)(F)F)c1 336, S-H in hydrogen sulfide, S 380; ΔH 729 - 716 = 13 kJ/mol

FC(F)(F)c1ccc(Br)c(S)c1 + water, O → OC(F)(F)F + Sc1ccccc1Br; broken C-C in FC(F)(F)c1ccc(Br)c(S)c1 461, O-H in water, O 496; formed C-O in OC(F)(F)F 480, C-H in Sc1ccccc1Br 474; ΔH 957 - 954 = 3 kJ/mol